Electron affinities of radicals, computed (isolated molecules, 298.15 K, from a machine-learned potential, ±0.5 kcal/mol)

radical,anion,electron affinity (kcal/mol)
CN(C)[CH]C(=O)OCS,CN(C)[CH-]C(=O)OCS,30.7
CN(C)CC(=O)OC[S],CN(C)CC(=O)OC[S-],56.8
CN(C)[CH]C(=O)OC[N+](=O)[O-],CN(C)[CH-]C(=O)OC[N+](=O)[O-],38.9
CN(C)[CH]C(=O)OCc1ccccc1,CN(C)[CH-]C(=O)OCc1ccccc1,29.4
CN(C)COC(=O)[CH]C#N,CN(C)COC(=O)[CH-]C#N,65.1
CN(C)COC(=O)[CH]C(C)(C)C,CN(C)COC(=O)[CH-]C(C)(C)C,40.2
CN(C)COC(=O)[CH]C1CC1,CN(C)COC(=O)[CH-]C1CC1,37.2
CN(C)COC(=O)[CH]Cc1ccccc1,CN(C)COC(=O)[CH-]Cc1ccccc1,44.1
CN(C)COC(=O)[CH]Cl,CN(C)COC(=O)[CH-]Cl,44.2